Isomers, computed (gas phase, 298.15 K, machine-learned potential, ±1 kJ/mol)

C5H7FO3

{"isomer": "O=C(F)/C=C/[C@@H](O)CO", "enthalpy_above_the_lowest_of_these_kj_per_mol": 0}
{"isomer": "O=C(F)/C=C\\[C@@H](O)CO", "enthalpy_above_the_lowest_of_these_kj_per_mol": 4}

C12H10F2O

{"isomer": "C=C/C=C(/C(=O)CF)c1ccc(F)cc1", "enthalpy_above_the_lowest_of_these_kj_per_mol": 0}
{"isomer": "C=C/C=C(\\C(=O)CF)c1ccc(F)cc1", "enthalpy_above_the_lowest_of_these_kj_per_mol": 5}

C8H16O2S

{"isomer": "C[S@@](=O)C[C@@H](C=O)C(C)(C)C", "enthalpy_above_the_lowest_of_these_kj_per_mol": 0}
{"isomer": "C[S@@](=O)C[C@H](C=O)C(C)(C)C", "enthalpy_above_the_lowest_of_these_kj_per_mol": 1}

C12H19ClF2N6O3

{"isomer": "C[C@@H](NNC(=O)N[C@@]12CCO[C@@H]1N2)C(=O)N1NCC[C@]1(Cl)C(F)F", "enthalpy_above_the_lowest_of_these_kj_per_mol": 0}
{"isomer": "C[C@@H](NNC(=O)N[C@@]12CCO[C@@H]1N2)C(=O)N1NCC[C@@]1(Cl)C(F)F", "enthalpy_above_the_lowest_of_these_kj_per_mol": 20}

C10H13BO2

{"isomer": "CC/C=C/c1cccc(B(O)O)c1", "enthalpy_above_the_lowest_of_these_kj_per_mol": 0}
{"isomer": "CC/C=C\\c1cccc(B(O)O)c1", "enthalpy_above_the_lowest_of_these_kj_per_mol": 7}

C12H14N2O

{"isomer": "NC(=O)[C@@H]1C[C@H]1/C=C/c1ccc(N)cc1", "enthalpy_above_the_lowest_of_these_kj_per_mol": 0}
{"isomer": "NC(=O)[C@@H]1C[C@@H]1/C=C/c1ccc(N)cc1", "enthalpy_above_the_lowest_of_these_kj_per_mol": 3}
{"isomer": "NC(=O)[C@@H]1C[C@H]1/C=C\\c1ccc(N)cc1", "enthalpy_above_the_lowest_of_these_kj_per_mol": 4}
{"isomer": "NC(=O)[C@@H]1C[C@@H]1/C=C\\c1ccc(N)cc1", "enthalpy_above_the_lowest_of_these_kj_per_mol": 12}

C9H15NO2

{"isomer": "C=CC[C@H]1CC[C@H]([N+](=O)[O-])CC1", "enthalpy_above_the_lowest_of_these_kj_per_mol": 0}
{"isomer": "C=CC[C@H]1CC[C@@H]([N+](=O)[O-])CC1", "enthalpy_above_the_lowest_of_these_kj_per_mol": 8}

C12H13N3O3

{"isomer": "CC(=O)N[C@@H]1C(=O)NC(=O)[C@@H]1c1ccc(N)cc1", "enthalpy_above_the_lowest_of_these_kj_per_mol": 0}
{"isomer": "CC(=O)N[C@@H]1C(=O)NC(=O)[C@H]1c1ccc(N)cc1", "enthalpy_above_the_lowest_of_these_kj_per_mol": 2}